Bonds broken and formed, computed (isolated molecules, 298.15 K, bond dissociation enthalpies in kcal/mol, from a machine-learned potential, ±0.6 kcal/mol)

CC(C)CNS(=O)(=O)CC(C)C + Cl (hydrogen chloride) → CCl (chloromethane) + CCCS(=O)(=O)NCC(C)C; broken C-C in CC(C)CNS(=O)(=O)CC(C)C 87.3, Cl-H in Cl (hydrogen chloride) 103.0; formed C-Cl in CCl (chloromethane) 83.6, C-H in CCCS(=O)(=O)NCC(C)C 98.6; ΔH 190.3 - 182.2 = 8.1 kcal/mol